**Bond dissociation enthalpies of CP(C)C1CCC(Cc2ccccc2)C1 (computed, gas phase, 298.15 K, ±0.03 eV)**

bond	radicals formed	bond dissociation enthalpy (eV)
C-H	CP(C)C1CCC(Cc2cc[c]cc2)C1 + hydrogen atom, [H]	4.895
C-H	CP(C)C1CCC(Cc2[c]cccc2)C1 + hydrogen atom, [H]	4.876
C-H	CP(C)C1CCC(Cc2c[c]ccc2)C1 + hydrogen atom, [H]	4.875
C-C	[CH2]C1CCC(P(C)C)C1 + phenyl radical, [c]1ccccc1	4.475
C-H	[CH2]P(C)C1CCC(Cc2ccccc2)C1 + hydrogen atom, [H]	4.226
C-H	CP(C)C1C[CH]C(Cc2ccccc2)C1 + hydrogen atom, [H]	4.197
C-H	CP(C)C1[CH]C(Cc2ccccc2)CC1 + hydrogen atom, [H]	4.182
C-H	CP(C)C1[CH]CC(Cc2ccccc2)C1 + hydrogen atom, [H]	4.163
C-H	CP(C)C1CC[C](Cc2ccccc2)C1 + hydrogen atom, [H]	4.127
C-H	CP(C)[C]1CCC(Cc2ccccc2)C1 + hydrogen atom, [H]	3.991
C-H	CP(C)C1CCC([CH]c2ccccc2)C1 + hydrogen atom, [H]	3.835
C-C	CP(C)C1C[CH]CC1 + benzyl radical, [CH2]c1ccccc1	3.249
C-P	methyl radical, [CH3] + C[P]C1CCC(Cc2ccccc2)C1	3.245
C-P	C[P]C + [CH]1CCC(Cc2ccccc2)C1	3.023